Computed electron affinities of radicals (gas phase, 298.15 K, from a machine-learned potential, ±3 kJ/mol):

radical	anion	electron affinity (kJ/mol)
CC(c1cnnc(N(C)c2occ([NH])c2N)c1)c1cccnn1	CC(c1cnnc(N(C)c2occ([NH-])c2N)c1)c1cccnn1	175.3
CC(c1cnnc(N(C)c2occ(N)c2[NH])c1)c1cccnn1	CC(c1cnnc(N(C)c2occ(N)c2[NH-])c1)c1cccnn1	185.2
CSc1ccnc([S])c1	CSc1ccnc([S-])c1	261.2
[NH]C(=N)Cc1ccc(F)cc1	N=C([NH-])Cc1ccc(F)cc1	229.5